**Calculated conformers (gas phase, atoms numbered as in the SMILES, hydrogens last, ±0.004 eV)**

COc1ccc([C@H](O)/C=C\C(=O)C(C)(C)C)cc1:

conformer: shape | energy above the lowest (eV)
- 1: C1-O2-C3-C4 179°; C5-C6-C7-O8 -174°; C6-C7-O8-H25 168°; C6-C7-C9-C10 -163°; C9-C10-C11-O12 -24°; hydrogen bond O8-H···O12 1.99 Å | 0.000
- 2: C1-O2-C3-C4 1°; C5-C6-C7-O8 -166°; C6-C7-O8-H25 168°; C6-C7-C9-C10 -163°; C9-C10-C11-O12 -23°; hydrogen bond O8-H···O12 1.99 Å | 0.012
- 3: C1-O2-C3-C4 179°; C5-C6-C7-O8 10°; C6-C7-O8-H25 169°; C6-C7-C9-C10 -161°; C9-C10-C11-O12 -27°; hydrogen bond O8-H···O12 2.00 Å | 0.013

CN(C)c1cccc2ccc(C=O)cc12:

- 1: C1-N2-C4-C5 -19°; C10-C11-C12-O13 -1° | 0.000
- 2: C1-N2-C4-C5 -18°; C10-C11-C12-O13 -179° | 0.042
- 3: C1-N2-C4-C5 -63°; C10-C11-C12-O13 -179° | 0.149
- 4: C1-N2-C4-C5 111°; C10-C11-C12-O13 -179° | 0.240

CN(C)[C@H]1N[C@H]2COCC[C@H]2[C@H]1OC[C@H]1CCC[C@@H](CN)C1:

- 1: C1-N2-C4-N5 172°; C11-C12-O13-C14 -82°; C12-O13-C14-C15 174°; O13-C14-C15-C16 60°; C18-C19-C20-N21 -64°; N5 on C6 axial; C12 on C11 equatorial; C14 on C15 equatorial; C20 on C19 equatorial | 0.000
- 2: C1-N2-C4-N5 74°; C11-C12-O13-C14 -155°; C12-O13-C14-C15 86°; O13-C14-C15-C16 58°; C18-C19-C20-N21 61°; N5 on C6 axial; C12 on C11 equatorial; C14 on C15 equatorial; C20 on C19 equatorial | 0.013
- 3: C1-N2-C4-N5 82°; C11-C12-O13-C14 -150°; C12-O13-C14-C15 177°; O13-C14-C15-C16 176°; C18-C19-C20-N21 61° | 0.130
- 4: C1-N2-C4-N5 82°; C11-C12-O13-C14 -119°; C12-O13-C14-C15 168°; O13-C14-C15-C16 59°; C18-C19-C20-N21 61° | 0.195
- 5: C1-N2-C4-N5 -174°; C11-C12-O13-C14 75°; C12-O13-C14-C15 -177°; O13-C14-C15-C16 175°; C18-C19-C20-N21 -174° | 0.202

CN(C)[C@H]1N[C@H]2COCC[C@H]2[C@@H]1OC[C@H]1CCC[C@@H](CN)C1:

- 1: C1-N2-C4-N5 178°; C11-C12-O13-C14 78°; C12-O13-C14-C15 171°; O13-C14-C15-C16 175°; C18-C19-C20-N21 65°; N5 on C6 axial; C12 on C11 equatorial; C14 on C15 equatorial; C20 on C19 equatorial | 0.000
- 2: C1-N2-C4-N5 58°; C11-C12-O13-C14 80°; C12-O13-C14-C15 179°; O13-C14-C15-C16 -61°; C18-C19-C20-N21 63°; N5 on C6 axial; C12 on C11 equatorial; C14 on C15 equatorial; C20 on C19 equatorial | 0.016
- 3: C1-N2-C4-N5 55°; C11-C12-O13-C14 70°; C12-O13-C14-C15 168°; O13-C14-C15-C16 61°; C18-C19-C20-N21 -174°; N5 on C6 equatorial; C12 on C11 axial; C14 on C15 equatorial; C20 on C19 equatorial | 0.035
- 4: C1-N2-C4-N5 -59°; C11-C12-O13-C14 174°; C12-O13-C14-C15 175°; O13-C14-C15-C16 176°; C18-C19-C20-N21 -61°; N5 on C6 axial; C12 on C11 equatorial; C14 on C15 equatorial; C20 on C19 equatorial | 0.043
- 5: C1-N2-C4-N5 -54°; C11-C12-O13-C14 166°; C12-O13-C14-C15 -105°; O13-C14-C15-C16 63°; C18-C19-C20-N21 -174°; N5 on C6 equatorial; C12 on C11 axial; C14 on C15 equatorial; C20 on C19 equatorial | 0.061